**Calculated geometry (isolated molecules, Å, at the energy minimum)**

26
C10H11NO3S
O -0.8276 -1.7116 -1.2746
C -0.4162 -0.6289 0.7609
S 0.1241 -1.7453 2.1054
H 1.7256 -0.5213 0.3658
C 0.7830 -0.3636 -0.1599
H 2.1652 4.0860 -0.2816
H -1.9109 -1.1474 3.1895
H 0.8904 -1.1273 -2.2184
H 1.0916 -2.3698 -0.9450
C -0.1316 1.4279 -1.7117
H 2.2972 1.7783 0.6024
C 0.7489 1.0418 -0.7029
N 0.6738 3.6941 -1.6393
C 1.5149 3.3156 -0.6752
C -1.4337 -1.2914 -0.1510
C 1.5884 2.0194 -0.1787
H -2.1219 -2.5605 2.1098
C -0.1291 2.7506 -2.1376
H -1.2742 -2.7417 3.6784
H -0.8062 3.0679 -2.9198
C -1.4742 -2.0808 2.8385
O -2.6050 -1.4298 0.0550
H -0.8339 0.2606 1.2292
O 0.5850 -2.9939 1.4547
C 0.5877 -1.4494 -1.2263
H -0.8114 0.7203 -2.1679

Structure: C[S@@](=O)[C@@H]1C(=O)OC[C@H]1c1ccncc1